## Bond strengths (calculated, gas phase, 298.15 K, some bonds left out, ±2 kJ/mol)

### CC(C)(Cl)c1c(NC(=O)c2ccnnn2)ccc2c1CCCC2

bond: radicals formed | bond dissociation enthalpy (kJ/mol)
- C-H: CC(C)(Cl)c1c(NC(=O)c2[c]cnnn2)ccc2c1CCCC2 + hydrogen atom ([H]) | 478.6
- C-H: CC(C)(Cl)c1c(NC(=O)c2ccnnn2)[c]cc2c1CCCC2 + hydrogen atom ([H]) | 471.2
- C-H: CC(C)(Cl)c1c(NC(=O)c2ccnnn2)c[c]c2c1CCCC2 + hydrogen atom ([H]) | 470.9
- C-H: CC(C)(Cl)c1c(NC(=O)c2c[c]nnn2)ccc2c1CCCC2 + hydrogen atom ([H]) | 452.5
- C-C: CC(C)(Cl)c1c(N[C]=O)ccc2c1CCCC2 + [c]1ccnnn1 | 414.6
- C-H: CC(C)(Cl)c1c(NC(=O)c2ccnnn2)ccc2c1CC[CH]C2 + hydrogen atom ([H]) | 409.5
- C-H: [CH2]C(C)(Cl)c1c(NC(=O)c2ccnnn2)ccc2c1CCCC2 + hydrogen atom ([H]) | 409.2
- C-H: CC(C)(Cl)c1c(NC(=O)c2ccnnn2)ccc2c1C[CH]CC2 + hydrogen atom ([H]) | 409.2
- N-H: CC(C)(Cl)c1c([N]C(=O)c2ccnnn2)ccc2c1CCCC2 + hydrogen atom ([H]) | 408.3
- C-N: CC(C)(Cl)c1c([NH])ccc2c1CCCC2 + O=[C]c1ccnnn1 | 375.4
- C-H: CC(C)(Cl)c1c(NC(=O)c2ccnnn2)ccc2c1[CH]CCC2 + hydrogen atom ([H]) | 357.8
- C-H: CC(C)(Cl)c1c(NC(=O)c2ccnnn2)ccc2c1CCC[CH]2 + hydrogen atom ([H]) | 355.2
- C-C: C[C](C)Cl + O=C(Nc1[c]c2c(cc1)CCCC2)c1ccnnn1 | 349.6
- C-C: methyl radical ([CH3]) + C[C](Cl)c1c(NC(=O)c2ccnnn2)ccc2c1CCCC2 | 293.1
- C-Cl: C[C](C)c1c(NC(=O)c2ccnnn2)ccc2c1CCCC2 + chlorine atom ([Cl]) | 274.5

### CS(=O)(=O)N1CCN(C#N)CC1

- C-N: CS(=O)(=O)N1CC[N]CC1 + [C]#N | 461.8
- C-H: [CH2]S(=O)(=O)N1CCN(C#N)CC1 + hydrogen atom ([H]) | 433.8
- C-H: CS(=O)(=O)N1C[CH]N(C#N)CC1 + hydrogen atom ([H]) | 404.6
- C-H: CS(=O)(=O)N1[CH]CN(C#N)CC1 + hydrogen atom ([H]) | 399.7
- C-S: methyl radical ([CH3]) + N#CN1CCN([S](=O)=O)CC1 | 312.2
- N-S: C[S](=O)=O + N#CN1CC[N]CC1 | 299.6

### C=CC(CC(C)=O)NC=CCN

- C-H: C=CC(CC(C)=O)NC=[C]CN + hydrogen atom ([H]) | 466.1
- C-H: [CH]=CC(CC(C)=O)NC=CCN + hydrogen atom ([H]) | 463.6
- C-H: C=[C]C(CC(C)=O)NC=CCN + hydrogen atom ([H]) | 457.1
- C-H: C=CC(CC(C)=O)N[C]=CCN + hydrogen atom ([H]) | 446.9
- N-H: C=CC(CC(C)=O)NC=CC[NH] + hydrogen atom ([H]) | 419.7
- C-N: C=CC([NH])CC(C)=O + [CH]=CCN | 416.0
- C-H: [CH2]C(=O)CC(C=C)NC=CCN + hydrogen atom ([H]) | 403.5
- C-H: C=CC([CH]C(C)=O)NC=CCN + hydrogen atom ([H]) | 393.3
- C-C: [CH]=CNC(C=C)CC(C)=O + [CH2]N | 390.9
- C-C: vinyl radical ([CH]=C) + CC(=O)C[CH]NC=CCN | 380.6
- C-C: C=CC(C[C]=O)NC=CCN + methyl radical ([CH3]) | 356.7
- N-H: C=CC(CC(C)=O)[N]C=CCN + hydrogen atom ([H]) | 355.9
- C-C: [CH2]C(C=C)NC=CCN + acetyl radical (C[C]=O) | 348.2
- C-H: C=C[C](CC(C)=O)NC=CCN + hydrogen atom ([H]) | 334.1
- C-H: C=CC(CC(C)=O)NC=C[CH]N + hydrogen atom ([H]) | 327.0
- C-N: [CH2]C=CNC(C=C)CC(C)=O + amino radical ([NH2]) | 284.6
- C-C: C=C[CH]NC=CCN + [CH2]C(C)=O | 246.6
- C-N: C=C[CH]CC(C)=O + [NH]C=CCN | 236.2